**Calculated conformers (gas phase, atoms numbered as in the SMILES, hydrogens last, from a machine-learned potential, ±0.004 eV)**

**C=C[C@@H](CC(C)=O)N/C=C/c1ccco1**

conformer	shape	ΔE (eV)
1	C1-C2-C3-C4 111°; C2-C3-C4-C5 63°; C3-C4-C5-C6 -164°; C2-C3-N8-C9 71°; C3-N8-C9-C10 13°; hydrogen bond N8-H···O7 2.16 Å	0.000
2	C1-C2-C3-C4 114°; C2-C3-C4-C5 -175°; C3-C4-C5-C6 172°; C2-C3-N8-C9 56°; C3-N8-C9-C10 147°; hydrogen bond N8-H···O7 2.17 Å	0.028
3	C1-C2-C3-C4 1°; C2-C3-C4-C5 -77°; C3-C4-C5-C6 155°; C2-C3-N8-C9 166°; C3-N8-C9-C10 -15°	0.049
4	C1-C2-C3-C4 105°; C2-C3-C4-C5 64°; C3-C4-C5-C6 -175°; C2-C3-N8-C9 167°; C3-N8-C9-C10 145°; hydrogen bond N8-H···O7 2.27 Å	0.060
5	C1-C2-C3-C4 114°; C2-C3-C4-C5 -177°; C3-C4-C5-C6 178°; C2-C3-N8-C9 55°; C3-N8-C9-C10 148°; hydrogen bond N8-H···O7 2.20 Å	0.093

**C=C[C@@H](CC(C)=O)N=O**

conformer	shape	ΔE (eV)
1	C1-C2-C3-C4 4°; C2-C3-C4-C5 -172°; C3-C4-C5-C6 -148°; C2-C3-N8-O9 -132°	0.000
2	C1-C2-C3-C4 126°; C2-C3-C4-C5 -174°; C3-C4-C5-C6 -151°; C2-C3-N8-O9 -125°	0.011
3	C1-C2-C3-C4 113°; C2-C3-C4-C5 -76°; C3-C4-C5-C6 158°; C2-C3-N8-O9 -120°	0.058
4	C1-C2-C3-C4 112°; C2-C3-C4-C5 -74°; C3-C4-C5-C6 161°; C2-C3-N8-O9 130°	0.060
5	C1-C2-C3-C4 124°; C2-C3-C4-C5 -176°; C3-C4-C5-C6 -112°; C2-C3-N8-O9 116°	0.098

**COc1cncc(C)c1**

conformer	shape	ΔE (eV)
1	C1-O2-C3-C4 179°	0.000
2	C1-O2-C3-C4 1°	0.001

**CC(C)[C@@H]1CC[C@@H]([C@H](C)c2ccncc2)C[C@@H]1C**

conformer	shape	ΔE (eV)
1	C1-C2-C4-C5 179°; C6-C7-C8-C9 -55°; C7-C8-C10-C11 63°; C2 on C4 equatorial; C8 on C7 equatorial; C18 on C17 axial	0.000
2	C1-C2-C4-C5 -59°; C6-C7-C8-C9 -170°; C7-C8-C10-C11 83°; C2 on C4 equatorial; C8 on C7 equatorial; C18 on C17 axial	0.034
3	C1-C2-C4-C5 179°; C6-C7-C8-C9 61°; C7-C8-C10-C11 103°; C2 on C4 equatorial; C8 on C7 equatorial; C18 on C17 axial	0.045
4	C1-C2-C4-C5 49°; C6-C7-C8-C9 -55°; C7-C8-C10-C11 62°; C2 on C4 equatorial; C8 on C7 equatorial; C18 on C17 axial	0.097
5	C1-C2-C4-C5 38°; C6-C7-C8-C9 -168°; C7-C8-C10-C11 85°; C2 on C4 equatorial; C8 on C7 equatorial; C18 on C17 axial	0.106

**CC(C)[C@@H]1CC[C@H]([C@@H](C)c2ccncc2)C[C@@H]1C**

conformer	shape	ΔE (eV)
1	C1-C2-C4-C5 -64°; C6-C7-C8-C9 170°; C7-C8-C10-C11 95°; C2 on C4 axial; C8 on C7 equatorial; C18 on C17 equatorial	0.000
2	C1-C2-C4-C5 -66°; C6-C7-C8-C9 -58°; C7-C8-C10-C11 82°; C2 on C4 axial; C8 on C7 equatorial; C18 on C17 equatorial	0.028
3	C1-C2-C4-C5 -56°; C6-C7-C8-C9 54°; C7-C8-C10-C11 118°	0.040
4	C1-C2-C4-C5 86°; C6-C7-C8-C9 55°; C7-C8-C10-C11 118°; C2 on C4 axial; C8 on C7 equatorial; C18 on C17 equatorial	0.062
5	C1-C2-C4-C5 179°; C6-C7-C8-C9 60°; C7-C8-C10-C11 116°	0.066

**O=C(O)C[C@@H]1C=C1OC(F)(F)F**

conformer	shape	ΔE (eV)
1	O1-C2-O3-H13 0°; O1-C2-C4-C5 -1°; C2-C4-C5-C6 -85°; C6-C7-O8-C9 -2°; C7-O8-C9-F10 179°	0.000
2	O1-C2-O3-H13 0°; O1-C2-C4-C5 3°; C2-C4-C5-C6 151°; C6-C7-O8-C9 -1°; C7-O8-C9-F10 180°	0.016
3	O1-C2-O3-H13 0°; O1-C2-C4-C5 106°; C2-C4-C5-C6 -82°; C6-C7-O8-C9 0°; C7-O8-C9-F10 -180°	0.026
4	O1-C2-O3-H13 1°; O1-C2-C4-C5 -116°; C2-C4-C5-C6 146°; C6-C7-O8-C9 -2°; C7-O8-C9-F10 60°	0.040